Calculated interaction energies (isolated molecules, molecules kept rigid in the shapes that they have in contact, zero with the same shapes far apart, ±0.004 eV)

C#CCC[SiH3] and C=C, C···C:

distance (Å): energy (eV)
3.17: -0.056
3.37: -0.101
3.57: -0.111
3.77: -0.106
3.97: -0.093
4.27: -0.072
4.57: -0.053
5.07: -0.031
5.57: -0.019
6.57: -0.007
7.57: -0.003
9.57: -0.001

C=NCCF and Br, N···H:

1.24: -0.153
1.44: -0.389
1.64: -0.437
1.84: -0.412
2.04: -0.359
2.34: -0.271
2.64: -0.197
3.14: -0.113
3.64: -0.066
4.64: -0.026
5.64: -0.012
7.64: -0.003